Reaction enthalpies from bond strengths, calculated (isolated molecules, 298.15 K, bond dissociation enthalpies in kJ/mol, from a machine-learned potential, ±2 kJ/mol):

C=CCSCS(C)(=O)=O + CCl → C + C=CCSC(Cl)S(C)(=O)=O
Broken: H-C in C=CCSCS(C)(=O)=O 397.5, C-Cl in CCl 349.7
Formed: H-C in C 438.0, C-Cl in C=CCSC(Cl)S(C)(=O)=O 299.1
ΔH = 747.2 - 737.1 = 10.1 kJ/mol